**Geometry and vibrations, calculated (gas phase, Å, at the energy minimum)**

C[C@@H]1[C@H]2[C@@H](CO)CCN[C@@H]2N1[C@@H](C)[C@H](F)NN, C11H23FN4O

40
C[C@@H]1[C@H]2[C@@H](CO)CCN[C@@H]2N1[C@@H](C)[C@H](F)NN C11H23FN4O
H -4.106 2.880 1.594
C 1.560 -2.150 -0.191
H -0.803 3.984 -1.083
H -1.553 3.415 1.133
H -0.816 -0.554 2.330
C -0.465 2.063 -0.167
H -0.565 -2.752 2.541
H 0.843 -0.550 -3.474
H 0.526 2.328 0.236
C 1.165 -2.565 1.254
H 1.548 -3.033 -0.838
F -0.914 1.828 2.166
N -0.517 0.652 -0.510
H 1.452 -3.598 1.446
N -2.725 1.793 0.680
C 0.505 0.119 -1.469
N -3.693 1.965 1.707
C 0.009 -0.295 0.501
H -3.245 1.927 2.616
H 0.019 1.006 -3.388
H 1.729 -1.953 1.962
H 3.001 -0.655 0.375
H 0.020 2.831 -2.125
H -1.717 2.654 -1.815
H 3.208 -1.270 -1.265
H -2.649 0.811 0.448
O 3.941 -2.427 0.296
H -0.907 -3.029 0.849
C 0.478 -1.177 -0.629
N -0.833 -1.004 1.425
C 2.956 -1.556 -0.239
C -0.340 -2.398 1.537
H -0.863 -0.473 -3.002
H 0.867 0.181 1.002
C -0.762 2.935 -1.375
C 0.101 0.027 -2.920
H 1.457 0.655 -1.350
H -0.396 -1.732 -0.972
H 3.947 -3.228 -0.232
C -1.464 2.345 0.945

Vibrational wavenumbers, cm⁻¹: 34, 50, 85, 97, 118, 129, 140, 156, 180, 197, 207, 218, 240, 257, 273, 278, 293, 303, 327, 346, 412, 442, 452, 467, 485, 516, 552, 582, 616, 655, 696, 778, 797, 804, 858, 864, 882, 902, 939, 950, 966, 974, 986, 1000, 1038, 1046, 1057, 1074, 1090, 1116, 1119, 1130, 1134, 1161, 1176, 1184, 1192, 1202, 1216, 1237, 1247, 1262, 1272, 1289, 1323, 1326, 1331, 1340, 1348, 1362, 1372, 1378, 1385, 1388, 1395, 1398, 1410, 1414, 1419, 1428, 1450, 1481, 1488, 1490, 1500, 1507, 1511, 1514, 1515, 1535, 1678, 2920, 2937, 2970, 3006, 3012, 3031, 3037, 3039, 3047, 3063, 3082, 3084, 3096, 3102, 3111, 3122, 3130, 3143, 3468, 3546, 3551, 3574, 3836
Zero-point energy: 935.1 kJ/mol
Entropy at 298.15 K (vibrations below 60 cm^-1 counted as 60): 559.2 J/(mol K)
Rotational constants (GHz): 0.734, 0.303, 0.253

N=C(CF)CCF, C4H7F2N

14
N=C(CF)CCF C4H7F2N
H -1.421 -1.199 0.372
C 1.235 -0.604 -1.179
C 0.383 0.588 -0.801
H 0.122 0.739 2.458
H 1.001 1.482 -0.874
H -0.442 0.675 -1.510
H 1.638 -0.499 -2.184
F 0.457 -1.760 -1.161
C -0.121 0.481 0.613
F -1.798 -0.266 2.116
H 2.045 -0.742 -0.465
N 0.590 0.918 1.569
C -1.457 -0.191 0.783
H -2.231 0.378 0.264

Vibrational wavenumbers, cm⁻¹: 45, 97, 136, 220, 272, 373, 417, 534, 628, 829, 870, 922, 941, 1060, 1069, 1086, 1116, 1138, 1238, 1272, 1283, 1333, 1384, 1419, 1445, 1479, 1498, 1524, 1718, 3053, 3057, 3072, 3114, 3118, 3134, 3456
Zero-point energy: 295.2 kJ/mol
Entropy at 298.15 K (vibrations below 60 cm^-1 counted as 60): 361.2 J/(mol K)
Rotational constants (GHz): 4.237, 1.642, 1.351

C=CCOC/C=C\C(=O)OC, C8H12O3

23
C=CCOC/C=C\C(=O)OC C8H12O3
C -2.316 0.021 0.078
C 0.595 0.746 -0.224
H -3.787 -2.105 0.504
H 0.643 -0.301 -0.538
O 1.769 1.448 -0.592
C -4.184 -1.150 0.837
C 3.295 -0.436 -0.525
H 3.691 -2.482 -0.199
H -0.269 2.278 -1.509
H 0.477 0.738 0.864
H 2.784 0.844 1.107
H 3.232 -1.494 1.293
H -3.925 -1.003 1.882
H -5.258 -1.111 0.699
H 3.464 -0.485 -1.594
C -1.847 1.136 -0.760
O -1.611 -0.718 0.726
C 2.927 0.909 0.022
C -0.551 1.443 -0.879
H 3.719 1.630 -0.179
C 3.412 -1.529 0.226
H -2.602 1.708 -1.279
O -3.656 -0.086 0.040

Vibrational wavenumbers, cm⁻¹: 28, 38, 57, 93, 108, 150, 157, 179, 232, 284, 327, 367, 378, 425, 469, 582, 649, 680, 753, 829, 907, 928, 951, 977, 981, 1010, 1026, 1047, 1050, 1073, 1148, 1186, 1187, 1216, 1220, 1254, 1261, 1304, 1314, 1380, 1388, 1447, 1463, 1482, 1490, 1496, 1499, 1509, 1694, 1697, 1768, 3000, 3009, 3048, 3065, 3092, 3143, 3146, 3161, 3178, 3180, 3214, 3237
Zero-point energy: 500.1 kJ/mol
Entropy at 298.15 K (vibrations below 60 cm^-1 counted as 60): 466.5 J/(mol K)
Rotational constants (GHz): 2.333, 0.440, 0.383